Reaction enthalpies from bond strengths, calculated (gas phase, 298.15 K, bond dissociation enthalpies in kJ/mol, ±1.8 kJ/mol):

NC(=O)CP + hydrogen fluoride (F) → NF + O=CCP: ΔH 313 kJ/mol
  broken: N-C in NC(=O)CP 409, F-H in hydrogen fluoride (F) 570
  formed: N-F in NF 292, C-H in O=CCP 374

NCPO + chlorine (ClCl) → NC(Cl)PO + hydrogen chloride (Cl): ΔH -138 kJ/mol
  broken: C-H in NCPO 371, Cl-Cl in chlorine (ClCl) 242
  formed: C-Cl in NC(Cl)PO 320, H-Cl in hydrogen chloride (Cl) 431